## Computed tautomeric equilibria (gas phase, 298.15 K, ±0.3 kcal/mol)

tautomer A,tautomer B,ΔH (A to B) (kcal/mol),ΔG (A to B) (kcal/mol),B at equilibrium (%)
N=C(O)CN=O,NC(=O)C=NO,-29.0,-29.0,>99
NC(=O)CN=O,NC(=O)C=NO,-16.4,-16.3,>99
NC(O)=C=NO,NC(=O)C=NO,-45.3,-45.0,>99